Calculated acidities of CSc1ccn[nH]1 (gas phase, 298.15 K, from a machine-learned potential, ±1.8 kJ/mol)

ion formed    atom  deprotonation enthalpy (kJ/mol)
CSc1ccn[n-]1  N     1460.4